## Conformers (computed, isolated molecules, atoms numbered as in the SMILES, hydrogens last, ±0.1 kcal/mol)

### N=C(CCc1ccccc1)c1ccc(Cl)cc1

conformer: shape, relative energy (kcal/mol)
1: N1-C2-C3-C4 112°; C2-C3-C4-C5 -58°; C3-C4-C5-C6 97°; N1-C2-C11-C12 161°, 0.00
2: N1-C2-C3-C4 -104°; C2-C3-C4-C5 64°; C3-C4-C5-C6 81°; N1-C2-C11-C12 -172°, 0.04
3: N1-C2-C3-C4 75°; C2-C3-C4-C5 67°; C3-C4-C5-C6 88°; N1-C2-C11-C12 15°, 0.13
4: N1-C2-C3-C4 82°; C2-C3-C4-C5 66°; C3-C4-C5-C6 -90°; N1-C2-C11-C12 -176°, 0.13
5: N1-C2-C3-C4 62°; C2-C3-C4-C5 66°; C3-C4-C5-C6 83°; N1-C2-C11-C12 40°, 0.30

### N=C(CCc1ccccc1)c1ccc(N)cc1

1: N1-C2-C3-C4 108°; C2-C3-C4-C5 -62°; C3-C4-C5-C6 -86°; N1-C2-C11-C12 168°; C13-C14-N15-H30 -158°, 0.00
2: N1-C2-C3-C4 -109°; C2-C3-C4-C5 58°; C3-C4-C5-C6 -95°; N1-C2-C11-C12 -167°; C13-C14-N15-H30 25°, 0.01
3: N1-C2-C3-C4 -109°; C2-C3-C4-C5 59°; C3-C4-C5-C6 -95°; N1-C2-C11-C12 11°; C13-C14-N15-H30 -158°, 0.02
4: N1-C2-C3-C4 77°; C2-C3-C4-C5 67°; C3-C4-C5-C6 88°; N1-C2-C11-C12 -167°; C13-C14-N15-H30 -25°, 0.37
5: N1-C2-C3-C4 105°; C2-C3-C4-C5 -177°; C3-C4-C5-C6 92°; N1-C2-C11-C12 171°; C13-C14-N15-H30 26°, 0.54